Proton affinities of C=COCC(=C)COC, calculated (gas phase, 298.15 K, from a machine-learned potential, ±2 kJ/mol):

ion formed: atom; proton affinity (kJ/mol)
C=COCC(=C)C[OH+]C: O; 870.5
C=C[OH+]CC(=C)COC: O; 862.1